**Tautomers (computed, isolated molecules, 298.15 K, machine-learned potential, ±1.7 kJ/mol)**

tautomer A      tautomer B      ΔH (A to B) (kJ/mol)  ΔG (A to B) (kJ/mol)  B at equilibrium (%)
C=CC=CC=C(O)CC  C=CCC=CC(=O)CC  -12                   -13                   >99
C=CCC=CC(O)=CC  C=CCC=CC(=O)CC  -39                   -38                   >99
C=CC=CCC(=O)CC  C=CCC=CC(=O)CC  11                    10                    1
CC=CC=CC(=O)CC  C=CCC=CC(=O)CC  31                    31                    <1